## Computed geometry (isolated molecules, Å, at the energy minimum)

45
C20H22O3
H 1.509 -1.140 1.875
H 2.054 2.530 -0.362
C -0.639 2.312 -0.288
H -1.635 2.239 -2.716
C 0.232 2.660 0.784
C -2.537 2.478 1.184
C 0.517 -4.005 -1.541
C 0.668 -1.763 1.575
C -0.197 -1.033 0.507
H 2.203 -3.293 1.120
H 1.394 -4.510 -1.940
O 0.741 -0.518 -2.956
C 1.150 -3.097 0.928
C 1.890 3.317 2.943
H -2.650 1.894 -0.888
H 2.539 3.570 3.769
C -0.496 -2.151 -0.479
C -0.899 -1.991 -1.960
H 0.394 -0.253 0.022
C 0.534 3.249 3.130
C -1.993 2.210 -0.093
O -1.255 0.312 -2.310
H -2.155 3.019 3.214
H -0.123 -4.758 -1.074
C 2.445 3.054 1.672
H 3.516 3.106 1.535
C -0.759 1.617 -2.550
H -1.231 -2.827 -0.026
H -1.010 -3.852 -3.125
H 0.086 -1.961 2.474
H 1.560 -2.227 -0.989
C -0.350 -0.695 -2.486
H -1.079 -0.559 0.934
H 0.439 -2.894 -3.407
C -0.331 2.915 2.059
C 1.635 2.734 0.612
C -0.256 -3.235 -2.641
H -0.091 1.616 -3.404
C 0.821 -2.904 -0.543
H -3.606 2.397 1.320
H -1.980 -1.960 -2.072
H 0.102 3.445 4.103
O 0.002 2.074 -1.475
C -1.735 2.822 2.237
H 0.579 -3.941 1.324

Structure: O=C(OCOc1cccc2ccccc12)[C@H]1CC[C@@H]2CCC[C@H]21